# Bond strengths (computed, isolated molecules, 298.15 K, some bonds left out, machine-learned potential, ±0.5 kcal/mol)

## CC1CN(C(=O)O)CCO1

| bond | radicals formed | bond dissociation enthalpy (kcal/mol) |
| --- | --- | --- |
| C-C | [CH3] (methyl radical) + O=C(O)N1C[CH]OCC1 | 90.2 |
| C-H | CC1CN(C(=O)O)[CH]CO1 + [H] (hydrogen atom) | 94.6 |
| C-H | CC1[CH]N(C(=O)O)CCO1 + [H] (hydrogen atom) | 94.7 |
| C-H | C[C]1CN(C(=O)O)CCO1 + [H] (hydrogen atom) | 96.2 |
| C-N | CC1C[N]CCO1 + O=[C]O | 96.8 |
| C-H | CC1CN(C(=O)O)C[CH]O1 + [H] (hydrogen atom) | 97.3 |
| C-H | [CH2]C1CN(C(=O)O)CCO1 + [H] (hydrogen atom) | 103.1 |
| C-O | CC1CN([C]=O)CCO1 + [OH] (hydroxyl radical) | 108.0 |
| O-H | CC1CN(C([O])=O)CCO1 + [H] (hydrogen atom) | 108.3 |

## CC1CN(C(C)(C)C)CCO1

| bond | radicals formed | bond dissociation enthalpy (kcal/mol) |
| --- | --- | --- |
| C-N | CC1C[N]CCO1 + C[C](C)C (tert-butyl radical) | 75.9 |
| C-C | C[C](C)N1CCOC(C)C1 + [CH3] (methyl radical) | 81.1 |
| C-C | [CH3] (methyl radical) + CC(C)(C)N1C[CH]OCC1 | 89.8 |
| C-H | CC1CN(C(C)(C)C)[CH]CO1 + [H] (hydrogen atom) | 92.1 |
| C-H | CC1[CH]N(C(C)(C)C)CCO1 + [H] (hydrogen atom) | 92.1 |
| C-H | C[C]1CN(C(C)(C)C)CCO1 + [H] (hydrogen atom) | 96.0 |
| C-H | CC1CN(C(C)(C)C)C[CH]O1 + [H] (hydrogen atom) | 97.0 |
| C-H | [CH2]C(C)(C)N1CCOC(C)C1 + [H] (hydrogen atom) | 101.4 |
| C-H | [CH2]C1CN(C(C)(C)C)CCO1 + [H] (hydrogen atom) | 102.8 |

## CC1CN(C)CCO1

| bond | radicals formed | bond dissociation enthalpy (kcal/mol) |
| --- | --- | --- |
| C-N | CC1C[N]CCO1 + [CH3] (methyl radical) | 80.2 |
| C-C | [CH3] (methyl radical) + CN1C[CH]OCC1 | 89.8 |
| C-H | [CH2]N1CCOC(C)C1 + [H] (hydrogen atom) | 93.1 |
| C-H | CC1CN(C)[CH]CO1 + [H] (hydrogen atom) | 93.1 |
| C-H | CC1[CH]N(C)CCO1 + [H] (hydrogen atom) | 93.2 |
| C-H | C[C]1CN(C)CCO1 + [H] (hydrogen atom) | 96.0 |
| C-H | CC1CN(C)C[CH]O1 + [H] (hydrogen atom) | 97.1 |
| C-H | [CH2]C1CN(C)CCO1 + [H] (hydrogen atom) | 102.8 |

## CC1CN(C2CC2)CCO1

| bond | radicals formed | bond dissociation enthalpy (kcal/mol) |
| --- | --- | --- |
| C-C | [CH3] (methyl radical) + [CH]1CN(C2CC2)CCO1 | 89.8 |
| C-N | CC1C[N]CCO1 + [CH]1CC1 | 91.5 |
| C-H | CC1CN(C2CC2)[CH]CO1 + [H] (hydrogen atom) | 93.5 |
| C-H | CC1[CH]N(C2CC2)CCO1 + [H] (hydrogen atom) | 93.6 |
| C-H | C[C]1CN(C2CC2)CCO1 + [H] (hydrogen atom) | 96.0 |
| C-H | CC1CN(C2CC2)C[CH]O1 + [H] (hydrogen atom) | 97.1 |
| C-H | CC1CN([C]2CC2)CCO1 + [H] (hydrogen atom) | 99.8 |
| C-H | [CH2]C1CN(C2CC2)CCO1 + [H] (hydrogen atom) | 102.8 |
| C-H | CC1CN(C2[CH]C2)CCO1 + [H] (hydrogen atom) | 109.5 |

## CC1CN(CN)CCO1

| bond | radicals formed | bond dissociation enthalpy (kcal/mol) |
| --- | --- | --- |
| C-N | CC1C[N]CCO1 + [CH2]N | 76.5 |
| C-N | [CH2]N1CCOC(C)C1 + [NH2] (amino radical) | 80.9 |
| C-C | [CH3] (methyl radical) + NCN1C[CH]OCC1 | 89.7 |
| C-H | CC1CN(CN)[CH]CO1 + [H] (hydrogen atom) | 92.6 |
| C-H | CC1CN([CH]N)CCO1 + [H] (hydrogen atom) | 92.6 |
| C-H | CC1[CH]N(CN)CCO1 + [H] (hydrogen atom) | 93.2 |
| C-H | C[C]1CN(CN)CCO1 + [H] (hydrogen atom) | 96.0 |
| C-H | CC1CN(CN)C[CH]O1 + [H] (hydrogen atom) | 97.0 |
| N-H | CC1CN(C[NH])CCO1 + [H] (hydrogen atom) | 100.7 |
| C-H | [CH2]C1CN(CN)CCO1 + [H] (hydrogen atom) | 102.9 |

## CC1CN(Cc2ccccc2)CCO1

| bond | radicals formed | bond dissociation enthalpy (kcal/mol) |
| --- | --- | --- |
| C-N | CC1C[N]CCO1 + [CH2]c1ccccc1 (benzyl radical) | 69.5 |
| C-H | CC1CN([CH]c2ccccc2)CCO1 + [H] (hydrogen atom) | 84.8 |
| C-C | [CH3] (methyl radical) + [CH]1CN(Cc2ccccc2)CCO1 | 89.9 |
| C-H | CC1[CH]N(Cc2ccccc2)CCO1 + [H] (hydrogen atom) | 93.3 |
| C-H | CC1CN(Cc2ccccc2)[CH]CO1 + [H] (hydrogen atom) | 94.2 |
| C-C | [CH2]N1CCOC(C)C1 + [c]1ccccc1 (phenyl radical) | 95.8 |
| C-H | C[C]1CN(Cc2ccccc2)CCO1 + [H] (hydrogen atom) | 95.9 |
| C-H | CC1CN(Cc2ccccc2)C[CH]O1 + [H] (hydrogen atom) | 97.0 |
| C-H | [CH2]C1CN(Cc2ccccc2)CCO1 + [H] (hydrogen atom) | 102.9 |
| C-H | CC1CN(Cc2c[c]ccc2)CCO1 + [H] (hydrogen atom) | 112.5 |
| C-H | CC1CN(Cc2[c]cccc2)CCO1 + [H] (hydrogen atom) | 112.7 |
| C-H | CC1CN(Cc2cc[c]cc2)CCO1 + [H] (hydrogen atom) | 112.8 |

## CC1CN(Cl)CCO1

| bond | radicals formed | bond dissociation enthalpy (kcal/mol) |
| --- | --- | --- |
| Cl-N | CC1C[N]CCO1 + [Cl] (chlorine atom) | 58.5 |
| C-C | [CH3] (methyl radical) + ClN1C[CH]OCC1 | 90.0 |
| C-H | C[C]1CN(Cl)CCO1 + [H] (hydrogen atom) | 96.1 |
| C-H | CC1[CH]N(Cl)CCO1 + [H] (hydrogen atom) | 96.5 |
| C-H | CC1CN(Cl)C[CH]O1 + [H] (hydrogen atom) | 97.3 |
| C-H | [CH2]C1CN(Cl)CCO1 + [H] (hydrogen atom) | 103.0 |

## CC1CN(F)CCO1

| bond | radicals formed | bond dissociation enthalpy (kcal/mol) |
| --- | --- | --- |
| F-N | CC1C[N]CCO1 + [F] (fluorine atom) | 71.3 |
| C-C | [CH3] (methyl radical) + FN1C[CH]OCC1 | 90.0 |
| C-H | C[C]1CN(F)CCO1 + [H] (hydrogen atom) | 96.1 |
| C-H | CC1[CH]N(F)CCO1 + [H] (hydrogen atom) | 97.4 |
| C-H | CC1CN(F)C[CH]O1 + [H] (hydrogen atom) | 98.3 |
| C-H | [CH2]C1CN(F)CCO1 + [H] (hydrogen atom) | 103.1 |